Proton affinities of CC(C)(CCO)C(N)=O (calculated, gas phase, 298.15 K, ±0.5 kcal/mol):

ion formed: atom | proton affinity (kcal/mol)
CC(C)(CCO)C(N)=[OH+]: O | 224.9